# Conformers, calculated (isolated molecules, atoms numbered as in the SMILES, hydrogens last, from a machine-learned potential, ±0.1 kcal/mol)

## C=C(/C=C/S)[C@H]1CO1

conformer	shape	relative energy (kcal/mol)
1	C1-C2-C3-C4 174°; C3-C4-S5-H13 -1°; C1-C2-C6-C7 -78°	0.00
2	C1-C2-C3-C4 174°; C3-C4-S5-H13 -176°; C1-C2-C6-C7 -78°	0.34
3	C1-C2-C3-C4 -175°; C3-C4-S5-H13 1°; C1-C2-C6-C7 44°	0.93
4	C1-C2-C3-C4 -176°; C3-C4-S5-H13 -163°; C1-C2-C6-C7 44°	1.05
5	C1-C2-C3-C4 -36°; C3-C4-S5-H13 -5°; C1-C2-C6-C7 -73°	2.44

## C=C(/C=C\S)[C@H]1CO1

conformer	shape	relative energy (kcal/mol)
1	C1-C2-C3-C4 170°; C3-C4-S5-H13 178°; C1-C2-C6-C7 -80°	0.00
2	C1-C2-C3-C4 -32°; C3-C4-S5-H13 -167°; C1-C2-C6-C7 -71°	0.84
3	C1-C2-C3-C4 -49°; C3-C4-S5-H13 -3°; C1-C2-C6-C7 -71°	1.06
4	C1-C2-C3-C4 163°; C3-C4-S5-H13 -13°; C1-C2-C6-C7 -70°	1.20
5	C1-C2-C3-C4 46°; C3-C4-S5-H13 5°; C1-C2-C6-C7 44°	2.60

## O=C1O[C@H](Cc2ccccc2)C[C@H]1O

conformer	shape	relative energy (kcal/mol)
1	O3-C4-C5-C6 -66°; C4-C5-C6-C7 -97°; C12-C13-O14-H26 153°	0.00
2	O3-C4-C5-C6 173°; C4-C5-C6-C7 -73°; C12-C13-O14-H26 148°	1.41
3	O3-C4-C5-C6 -67°; C4-C5-C6-C7 -103°; C12-C13-O14-H26 170°	1.97
4	O3-C4-C5-C6 176°; C4-C5-C6-C7 -75°; C12-C13-O14-H26 168°	2.20